Computed conformers (isolated molecules, atoms numbered as in the SMILES, hydrogens last, machine-learned potential, ±0.1 kcal/mol)

**Sc1nc(Br)cs1**

conformer: shape | relative energy (kcal/mol)
1: H8-S1-C2-N3 -1° | 0.00
2: H8-S1-C2-N3 179° | 0.45

**Sc1nc(Cc2ccccc2)cs1**

1: H14-S1-C2-N3 -1°; N3-C4-C5-C6 -179°; C4-C5-C6-C7 83° | 0.00
2: H14-S1-C2-N3 1°; N3-C4-C5-C6 -73°; C4-C5-C6-C7 73° | 0.89
3: H14-S1-C2-N3 -2°; N3-C4-C5-C6 -78°; C4-C5-C6-C7 -117° | 0.96
4: H14-S1-C2-N3 -177°; N3-C4-C5-C6 74°; C4-C5-C6-C7 -68° | 1.16

**c1ccc(-c2nc(C3CC3)cs2)cc1**

1: C3-C4-C5-N6 -179°; N6-C7-C8-C9 35° | 0.00
2: C3-C4-C5-N6 6°; N6-C7-C8-C9 -169° | 1.91
3: C3-C4-C5-N6 -180°; N6-C7-C8-C9 146° | 2.04
4: C3-C4-C5-N6 179°; N6-C7-C8-C9 -41° | 3.03

**c1ccc(Cc2nc(-c3ccccc3)cs2)cc1**

1: C3-C4-C5-C6 -119°; C4-C5-C6-N7 -101°; N7-C8-C9-C10 -9° | 0.00
2: C3-C4-C5-C6 104°; C4-C5-C6-N7 145°; N7-C8-C9-C10 -11° | 0.02
3: C3-C4-C5-C6 61°; C4-C5-C6-N7 -88°; N7-C8-C9-C10 -172° | 0.06
4: C3-C4-C5-C6 61°; C4-C5-C6-N7 -109°; N7-C8-C9-C10 -171° | 0.07
5: C3-C4-C5-C6 -112°; C4-C5-C6-N7 -121°; N7-C8-C9-C10 -15° | 0.12

**c1ccc(Cc2nccs2)cc1**

1: C3-C4-C5-C6 -109°; C4-C5-C6-N7 -98° | 0.00
2: C3-C4-C5-C6 115°; C4-C5-C6-N7 116° | 0.00

**c1sc(C2CC2)nc1C1CC1**

1: S2-C3-C4-C5 -149°; N7-C8-C9-C10 -36° | 0.00
2: S2-C3-C4-C5 -141°; N7-C8-C9-C10 -164° | 1.85
3: S2-C3-C4-C5 -148°; N7-C8-C9-C10 172° | 1.95
4: S2-C3-C4-C5 35°; N7-C8-C9-C10 145° | 3.22